# Computed reaction enthalpies from bond strengths (gas phase, 298.15 K, bond dissociation enthalpies in kcal/mol, ±0.6 kcal/mol)

O=C1C=CCC(C2CC2)C1 + OO (hydrogen peroxide) -> OC1CC1 (hydroxycyclopropane) + O=C1C=CCC(O)C1; broken C-C in O=C1C=CCC(C2CC2)C1 98.0, O-O in OO (hydrogen peroxide) 50.1; formed C-O in OC1CC1 (hydroxycyclopropane) 102.7, C-O in O=C1C=CCC(O)C1 95.0; ΔH 148.1 - 197.7 = -49.6 kcal/mol

COCOC(=O)C(O)C(C)=O + BrBr (bromine) -> COCOC(=O)C(O)Br + CC(=O)Br; broken C-C in COCOC(=O)C(O)C(C)=O 67.5, Br-Br in BrBr (bromine) 46.0; formed C-Br in COCOC(=O)C(O)Br 56.1, C-Br in CC(=O)Br 69.3; ΔH 113.5 - 125.4 = -11.9 kcal/mol

CS(=O)(=O)c1cc(C(=O)O)ccn1 + Cl (hydrogen chloride) -> CS(=O)(=O)c1cc(C(=O)O)cc(Cl)n1 + [H][H] (hydrogen); broken C-H in CS(=O)(=O)c1cc(C(=O)O)ccn1 109.3, Cl-H in Cl (hydrogen chloride) 103.0; formed C-Cl in CS(=O)(=O)c1cc(C(=O)O)cc(Cl)n1 93.2, H-H in [H][H] (hydrogen) 104.1; ΔH 212.3 - 197.3 = 15.0 kcal/mol

CO[SiH2]C#N + C (methane) -> CC#N (acetonitrile) + CO[SiH3]; broken C-Si in CO[SiH2]C#N 124.3, C-H in C (methane) 104.7; formed C-C in CC#N (acetonitrile) 122.3, Si-H in CO[SiH3] 92.7; ΔH 229.0 - 215.0 = 14.0 kcal/mol